Distorted molecules: computed positions (Å) and forces (eV/Å, ±0.009); atoms in the order of the SMILES, hydrogens last

## CC#CCC(=O)OP(=O)(O)O

Energy above the relaxed shape: 0.513 eV

| atom | x (Å) | y (Å) | z (Å) | Fx (eV/Å) | Fy (eV/Å) | Fz (eV/Å) |
| --- | --- | --- | --- | --- | --- | --- |
| C1 | 3.371 | -0.959 | 2.353 | 0.020 | -0.006 | 0.005 |
| C2 | 2.201 | -0.281 | 1.806 | 0.051 | -0.052 | 0.003 |
| C3 | 1.236 | 0.274 | 1.347 | -0.005 | 0.137 | 0.123 |
| C4 | 0.072 | 0.949 | 0.793 | 0.061 | -0.726 | -0.615 |
| C5 | -0.442 | 0.204 | -0.484 | -3.580 | 9.663 | 5.517 |
| O6 | -0.059 | -0.716 | -0.960 | 3.265 | -8.057 | -4.269 |
| O7 | -1.529 | 0.995 | -0.921 | 0.314 | -0.892 | -0.502 |
| P8 | -2.466 | 0.480 | -2.152 | 0.018 | 0.476 | 0.450 |
| O9 | -3.309 | 1.546 | -2.639 | -0.083 | -0.023 | -0.116 |
| O10 | -1.471 | -0.153 | -3.167 | 0.212 | -0.200 | -0.016 |
| O11 | -3.217 | -0.754 | -1.513 | -0.084 | -0.116 | -0.027 |
| H12 | 4.060 | -0.241 | 2.793 | -0.004 | -0.003 | -0.005 |
| H13 | 3.079 | -1.669 | 3.123 | 0.001 | -0.004 | 0.001 |
| H14 | 3.896 | -1.501 | 1.569 | 0.004 | -0.003 | 0.006 |
| H15 | -0.743 | 0.999 | 1.518 | -0.038 | -0.117 | -0.153 |
| H16 | 0.298 | 1.982 | 0.526 | -0.037 | -0.106 | -0.159 |
| H17 | -0.804 | -0.691 | -2.702 | -0.141 | 0.040 | -0.234 |
| H18 | -4.136 | -0.541 | -1.328 | 0.026 | -0.008 | -0.006 |

## C=CC/C=C(/C)c1ccc(OC)cc1

Energy above the relaxed shape: 6.584 eV

| atom | x (Å) | y (Å) | z (Å) | Fx (eV/Å) | Fy (eV/Å) | Fz (eV/Å) |
| --- | --- | --- | --- | --- | --- | --- |
| C1 | 0.151 | 2.299 | -2.884 | 2.597 | -4.302 | 0.488 |
| C2 | 1.215 | 1.266 | -2.795 | -4.635 | 3.588 | -1.329 |
| C3 | 0.929 | -0.173 | -2.440 | -4.121 | 2.085 | -9.580 |
| C4 | -0.599 | -0.254 | -2.371 | 0.191 | -3.516 | 0.118 |
| C5 | -1.191 | -0.705 | -1.245 | -1.952 | 0.042 | -2.035 |
| C6 | -2.671 | -1.134 | -1.402 | 0.278 | -1.755 | 5.164 |
| C7 | -0.566 | -0.697 | 0.060 | -1.972 | -1.442 | -1.140 |
| C8 | -0.682 | -1.727 | 0.922 | 2.590 | 0.881 | 7.260 |
| C9 | -0.218 | -1.735 | 2.381 | 1.140 | 14.560 | -12.252 |
| C10 | 0.591 | -0.423 | 2.601 | -2.126 | -5.904 | 2.899 |
| O11 | 1.157 | -0.465 | 3.910 | -0.774 | 1.375 | -2.704 |
| C12 | 1.817 | 0.723 | 4.214 | 0.869 | 1.969 | 3.124 |
| C13 | 0.663 | 0.558 | 1.669 | 2.981 | 2.515 | 2.996 |
| C14 | 0.011 | 0.393 | 0.492 | 2.319 | 7.173 | -2.559 |
| H15 | -0.945 | 2.051 | -2.681 | 1.846 | 0.647 | -0.090 |
| H16 | 0.502 | 3.240 | -3.261 | -0.362 | 0.390 | -0.017 |
| H17 | 2.089 | 1.565 | -3.323 | 1.010 | 0.105 | 0.260 |
| H18 | 1.316 | -0.850 | -3.393 | -0.836 | 1.499 | 2.519 |
| H19 | 1.430 | -0.335 | -1.663 | 3.618 | -2.282 | 6.562 |
| H20 | -1.244 | -0.580 | -3.257 | 1.504 | 1.331 | 0.674 |
| H21 | -3.010 | -1.267 | -2.420 | -0.225 | 0.525 | 0.012 |
| H22 | -3.293 | -0.446 | -0.611 | 0.942 | -1.635 | -2.431 |
| H23 | -2.736 | -2.279 | -0.859 | -0.037 | 2.995 | -1.515 |
| H24 | -1.101 | -2.576 | 0.704 | -2.467 | -4.510 | -1.765 |
| H25 | -0.162 | -2.453 | 2.906 | 0.446 | -9.366 | 7.065 |
| H26 | 1.220 | 1.725 | 4.290 | 0.155 | -2.004 | -0.321 |
| H27 | 2.650 | 1.009 | 3.540 | -0.147 | -0.739 | 0.392 |
| H28 | 2.170 | 0.535 | 5.307 | -0.128 | 0.535 | -2.028 |
| H29 | 1.394 | 1.484 | 1.995 | -2.358 | -2.158 | -1.428 |
| H30 | 0.089 | 1.369 | -0.237 | -0.344 | -2.605 | 1.658 |

## CC(=O)CC(O)(O)CCl

Energy above the relaxed shape: 0.992 eV

| atom | x (Å) | y (Å) | z (Å) | Fx (eV/Å) | Fy (eV/Å) | Fz (eV/Å) |
| --- | --- | --- | --- | --- | --- | --- |
| C1 | -1.809 | -0.510 | -1.837 | -1.514 | 0.951 | -2.150 |
| C2 | -1.544 | -0.002 | -0.539 | 1.525 | 1.376 | 5.301 |
| O3 | -2.227 | -0.108 | 0.496 | 0.033 | -0.214 | -2.415 |
| C4 | -0.163 | 0.730 | -0.265 | -0.934 | -0.450 | -3.352 |
| C5 | 0.659 | 0.084 | 0.724 | -2.769 | -5.397 | 3.624 |
| O6 | -0.034 | 0.055 | 2.003 | 3.127 | 1.205 | -0.191 |
| O7 | 0.688 | -1.373 | 0.358 | -0.170 | 2.059 | -1.462 |
| C8 | 1.988 | 0.611 | 0.885 | 2.593 | 2.444 | -0.420 |
| Cl9 | 3.017 | -0.325 | 1.993 | -0.190 | 0.124 | -0.073 |
| H10 | -1.750 | 0.315 | -2.578 | 0.074 | -0.209 | 0.422 |
| H11 | -2.820 | -0.894 | -1.914 | 0.120 | -0.507 | 0.039 |
| H12 | -1.029 | -1.167 | -2.122 | 0.553 | -1.002 | -0.191 |
| H13 | -0.365 | 1.719 | 0.064 | -0.210 | 0.980 | 0.014 |
| H14 | 0.442 | 0.708 | -1.185 | -0.374 | 0.485 | -0.007 |
| H15 | -0.937 | -0.085 | 1.814 | -1.762 | -0.264 | -0.513 |
| H16 | 1.183 | -1.848 | 1.011 | 0.431 | -0.037 | 0.740 |
| H17 | 2.513 | 0.661 | -0.097 | -0.396 | -0.353 | 0.685 |
| H18 | 1.969 | 1.683 | 1.237 | -0.135 | -1.189 | -0.050 |

## CO/C(CCCl)=N\CF

Energy above the relaxed shape: 1.001 eV

| atom | x (Å) | y (Å) | z (Å) | Fx (eV/Å) | Fy (eV/Å) | Fz (eV/Å) |
| --- | --- | --- | --- | --- | --- | --- |
| C1 | 0.130 | -0.906 | 2.225 | 0.084 | 5.434 | 0.501 |
| O2 | -0.527 | 0.071 | 1.324 | -0.716 | -0.935 | 2.163 |
| C3 | -0.190 | 0.148 | 0.051 | 1.684 | -2.220 | 0.801 |
| C4 | 0.934 | -0.678 | -0.434 | 1.445 | -1.692 | -0.019 |
| C5 | 1.172 | -0.462 | -1.912 | 1.857 | 2.567 | -1.172 |
| Cl6 | 2.552 | -1.501 | -2.543 | -0.711 | 0.339 | 0.481 |
| N7 | -0.762 | 0.868 | -0.749 | -3.979 | 3.652 | -1.576 |
| C8 | -1.918 | 1.691 | -0.187 | 3.029 | -0.096 | -0.519 |
| F9 | -2.359 | 2.540 | -1.156 | -0.375 | -0.467 | -0.132 |
| H10 | -0.377 | -0.757 | 3.174 | 0.145 | -0.047 | -0.081 |
| H11 | 1.147 | -0.536 | 2.254 | 0.279 | -0.490 | 0.530 |
| H12 | 0.069 | -1.847 | 1.917 | -0.389 | -3.832 | -1.525 |
| H13 | 0.704 | -1.811 | -0.348 | 0.520 | 1.772 | 0.386 |
| H14 | 1.858 | -0.386 | 0.164 | -0.965 | -0.797 | -0.790 |
| H15 | 1.482 | 0.637 | -2.218 | -0.551 | -2.224 | 1.051 |
| H16 | 0.326 | -0.650 | -2.536 | -0.541 | -0.495 | -0.099 |
| H17 | -1.547 | 2.309 | 0.614 | 0.348 | 0.309 | 0.294 |
| H18 | -2.661 | 1.083 | 0.257 | -1.165 | -0.777 | -0.295 |

## Cc1ccc(CC(=N)OCC(C)C)cc1

Energy above the relaxed shape: 0.655 eV

| atom | x (Å) | y (Å) | z (Å) | Fx (eV/Å) | Fy (eV/Å) | Fz (eV/Å) |
| --- | --- | --- | --- | --- | --- | --- |
| C1 | 4.219 | 2.303 | 3.575 | 1.373 | 0.290 | 1.697 |
| C2 | 3.439 | 1.601 | 2.564 | -0.676 | 0.825 | -2.584 |
| C3 | 3.189 | 2.207 | 1.275 | 1.230 | 0.060 | 2.211 |
| C4 | 2.466 | 1.531 | 0.338 | -0.767 | 1.803 | -2.761 |
| C5 | 1.893 | 0.298 | 0.553 | 0.583 | -0.335 | 1.416 |
| C6 | 1.063 | -0.359 | -0.476 | -0.980 | -1.580 | 0.777 |
| C7 | -0.419 | -0.043 | -0.376 | -0.979 | 1.222 | 1.512 |
| N8 | -1.030 | 0.717 | 0.498 | 1.500 | -1.030 | -1.421 |
| O9 | -1.119 | -0.676 | -1.343 | 0.787 | 0.061 | 0.626 |
| C10 | -2.499 | -0.440 | -1.308 | -1.906 | 0.573 | -1.816 |
| C11 | -3.152 | -1.255 | -2.471 | 1.941 | -0.723 | 0.870 |
| C12 | -4.593 | -0.935 | -2.626 | -1.091 | -1.728 | 1.999 |
| C13 | -2.905 | -2.770 | -2.234 | 0.516 | 0.828 | 0.422 |
| C14 | 2.135 | -0.270 | 1.814 | -0.740 | -1.111 | -0.546 |
| C15 | 2.902 | 0.357 | 2.794 | -0.702 | 0.320 | -1.497 |
| H16 | 5.015 | 2.947 | 3.152 | -0.454 | -0.412 | 0.110 |
| H17 | 4.721 | 1.530 | 4.231 | -0.523 | 1.079 | -0.445 |
| H18 | 3.583 | 2.966 | 4.198 | 0.355 | -0.470 | -0.204 |
| H19 | 3.637 | 3.199 | 1.093 | -0.418 | -0.669 | -0.079 |
| H20 | 2.256 | 2.055 | -0.659 | 0.416 | -0.841 | 1.432 |
| H21 | 1.164 | -1.474 | -0.406 | -0.148 | 0.840 | -0.024 |
| H22 | 1.363 | -0.112 | -1.457 | 0.492 | 0.400 | -1.173 |
| H23 | -0.314 | 1.148 | 1.098 | -0.320 | -0.336 | -0.174 |
| H24 | -2.966 | -0.731 | -0.368 | 0.271 | 0.030 | 0.157 |
| H25 | -2.717 | 0.646 | -1.494 | 0.317 | -0.820 | 0.409 |
| H26 | -2.628 | -1.020 | -3.391 | 0.215 | 0.323 | -0.165 |
| H27 | -5.046 | -1.541 | -3.401 | -0.081 | 0.110 | -0.285 |
| H28 | -5.113 | -1.245 | -1.663 | 0.376 | 0.417 | -1.024 |
| H29 | -4.785 | 0.090 | -2.760 | -0.228 | 1.267 | -0.389 |
| H30 | -1.829 | -3.026 | -2.179 | -0.553 | 0.352 | 0.056 |
| H31 | -3.383 | -3.088 | -1.304 | -0.014 | -0.055 | -0.094 |
| H32 | -3.307 | -3.316 | -3.056 | -0.443 | -0.554 | -0.521 |
| H33 | 1.690 | -1.267 | 1.999 | 0.367 | 0.675 | 0.078 |
| H34 | 3.025 | -0.096 | 3.722 | 0.286 | -0.811 | 1.428 |

## CC(=O)NCC(=O)/N=C\S(C)(=O)=O

Energy above the relaxed shape: 0.383 eV

| atom | x (Å) | y (Å) | z (Å) | Fx (eV/Å) | Fy (eV/Å) | Fz (eV/Å) |
| --- | --- | --- | --- | --- | --- | --- |
| C1 | -0.158 | 1.455 | -3.086 | 0.004 | 0.002 | -0.008 |
| C2 | 0.237 | 0.065 | -2.658 | -0.011 | -0.004 | 0.008 |
| O3 | 0.008 | -0.920 | -3.335 | 0.004 | 0.004 | 0.004 |
| N4 | 0.853 | -0.009 | -1.443 | 0.003 | -0.001 | 0.005 |
| C5 | 1.209 | -1.270 | -0.858 | 0.020 | 0.023 | 0.010 |
| C6 | 0.396 | -1.626 | 0.365 | 0.380 | -0.474 | -0.255 |
| O7 | 0.810 | -2.294 | 1.280 | -0.006 | 0.067 | -0.019 |
| N8 | -0.968 | -1.254 | 0.309 | 2.235 | -3.064 | -1.924 |
| C9 | -1.354 | -0.322 | 0.962 | -6.131 | 3.619 | 1.702 |
| S10 | -0.485 | 0.856 | 1.957 | 0.904 | 0.187 | 0.394 |
| C11 | -0.245 | -0.005 | 3.472 | -0.060 | 0.055 | 0.044 |
| O12 | 0.791 | 0.987 | 1.306 | 0.281 | 0.228 | -0.003 |
| O13 | -1.315 | 2.000 | 2.174 | -0.051 | -0.302 | -0.157 |
| H14 | 0.009 | 1.551 | -4.154 | 0.001 | 0.005 | 0.001 |
| H15 | 0.387 | 2.231 | -2.552 | 0.000 | -0.001 | 0.000 |
| H16 | -1.223 | 1.583 | -2.898 | -0.004 | -0.004 | -0.004 |
| H17 | 0.977 | 0.819 | -0.887 | 0.008 | 0.000 | -0.002 |
| H18 | 2.254 | -1.303 | -0.559 | 0.022 | 0.001 | -0.002 |
| H19 | 1.029 | -2.036 | -1.615 | -0.009 | -0.002 | 0.010 |
| H20 | -2.524 | -0.076 | 0.939 | 2.400 | -0.337 | 0.181 |
| H21 | 0.350 | 0.660 | 4.096 | -0.004 | -0.002 | 0.011 |
| H22 | 0.286 | -0.930 | 3.259 | -0.006 | 0.014 | -0.008 |
| H23 | -1.215 | -0.186 | 3.928 | 0.018 | -0.011 | 0.009 |

## O=CCCC(=O)C(=O)O

Energy above the relaxed shape: 0.403 eV

| atom | x (Å) | y (Å) | z (Å) | Fx (eV/Å) | Fy (eV/Å) | Fz (eV/Å) |
| --- | --- | --- | --- | --- | --- | --- |
| O1 | 1.712 | 0.931 | -1.221 | -1.497 | -1.351 | -1.240 |
| C2 | 0.988 | 0.222 | -1.935 | 1.875 | 1.139 | 0.415 |
| C3 | -0.400 | -0.197 | -1.584 | 0.090 | 0.047 | -1.050 |
| C4 | -0.841 | 0.265 | -0.260 | 1.010 | 1.794 | 1.464 |
| C5 | -0.039 | -0.362 | 0.873 | -2.924 | 4.838 | -0.484 |
| O6 | 0.650 | -1.273 | 0.726 | 3.203 | -4.505 | -0.292 |
| C7 | -0.121 | 0.331 | 2.246 | -1.922 | 0.958 | -0.701 |
| O8 | -0.851 | 1.287 | 2.459 | 1.198 | -1.197 | -0.163 |
| O9 | 0.576 | -0.307 | 3.137 | 1.021 | -0.549 | 1.204 |
| H10 | 1.379 | -0.143 | -2.928 | -0.296 | 0.248 | 0.692 |
| H11 | -1.070 | 0.146 | -2.374 | 0.021 | 0.298 | -0.060 |
| H12 | -0.449 | -1.256 | -1.699 | 0.110 | -0.999 | 0.104 |
| H13 | -0.693 | 1.385 | -0.181 | -0.374 | -1.203 | 0.081 |
| H14 | -1.856 | 0.042 | -0.049 | -1.114 | -0.011 | 0.037 |
| H15 | 1.067 | -1.044 | 2.715 | -0.402 | 0.491 | -0.009 |

## CC(=O)C[C@H](O)CC(=O)N=[N+]=[N-]

Energy above the relaxed shape: 9.187 eV

| atom | x (Å) | y (Å) | z (Å) | Fx (eV/Å) | Fy (eV/Å) | Fz (eV/Å) |
| --- | --- | --- | --- | --- | --- | --- |
| C1 | 2.773 | -1.019 | 1.674 | -4.630 | -2.129 | 5.888 |
| C2 | 2.096 | -0.654 | 0.535 | 0.252 | 2.045 | -8.990 |
| O3 | 2.740 | -0.768 | -0.569 | -1.433 | -0.101 | 2.260 |
| C4 | 0.657 | 0.198 | 0.368 | 3.205 | -3.859 | 2.176 |
| C5 | 0.135 | 0.395 | -1.139 | 13.448 | -10.190 | 2.686 |
| O6 | 1.181 | 1.131 | -1.659 | -0.657 | 1.419 | -2.110 |
| C7 | -0.976 | 0.940 | -0.886 | -13.777 | 8.387 | -3.264 |
| C8 | -2.215 | 0.186 | -0.471 | 4.817 | -9.694 | 2.145 |
| O9 | -2.095 | -1.165 | -0.050 | -0.755 | 6.865 | -2.208 |
| N10 | -3.366 | 0.766 | -0.475 | -4.272 | 2.818 | -0.642 |
| N11 | -4.440 | 0.202 | -0.228 | -3.823 | -6.883 | 5.345 |
| N12 | -5.228 | -0.644 | 0.384 | 5.369 | 6.494 | -4.907 |
| H13 | 1.825 | -1.676 | 2.306 | 2.706 | 0.835 | -1.649 |
| H14 | 3.701 | -1.513 | 1.729 | 0.803 | -0.271 | -0.415 |
| H15 | 2.554 | -0.241 | 2.381 | 0.990 | 0.955 | 0.671 |
| H16 | 1.109 | 1.128 | 0.849 | -1.897 | -0.710 | -0.320 |
| H17 | 0.060 | -0.623 | 0.896 | -0.242 | 2.204 | 0.064 |
| H18 | 0.116 | -0.923 | -1.516 | -0.345 | 4.075 | 0.571 |
| H19 | 2.020 | 0.638 | -1.617 | -0.707 | -0.444 | 0.315 |
| H20 | -1.309 | 1.300 | -2.179 | 0.134 | -0.412 | 3.191 |
| H21 | -1.076 | 1.957 | -0.350 | 0.817 | -1.403 | -0.808 |